Heats of reaction (calculated, gas phase, 298.15 K, machine-learned potential, ±0.6 kcal/mol)

| reaction | heat of reaction (kcal/mol) |
| --- | --- |
| C#CC1CCC(F)C(N)C1 + methane, C -> acetylene, C#C + CC1CCC(F)C(N)C1 | 6.3 |